Bond strengths, computed (isolated molecules, 298.15 K, ±2 kJ/mol)

CC(=O)NCNC(=O)C(N)F:

bond	radicals formed	bond dissociation enthalpy (kJ/mol)
C-C	CC(=O)NCN[C]=O + N[CH]F	361
C-H	CC(=O)NCNC(=O)[C](N)F + hydrogen atom, [H]	367
C-N	CC(=O)NCNC(=O)[CH]F + amino radical, [NH2]	368
C-C	methyl radical, [CH3] + NC(F)C(=O)NCN[C]=O	374
C-H	CC(=O)N[CH]NC(=O)C(N)F + hydrogen atom, [H]	385
C-N	CC([NH])=O + [CH2]NC(=O)C(N)F	388
C-N	[CH2]NC(C)=O + [NH]C(=O)C(N)F	398
C-H	[CH2]C(=O)NCNC(=O)C(N)F + hydrogen atom, [H]	411
C-N	acetyl radical, C[C]=O + [NH]CNC(=O)C(N)F	413
C-N	CC(=O)NC[NH] + NC(F)[C]=O	422
N-H	CC(=O)NCNC(=O)C([NH])F + hydrogen atom, [H]	428
C-F	CC(=O)NCNC(=O)[CH]N + fluorine atom, [F]	429
N-H	CC(=O)[N]CNC(=O)C(N)F + hydrogen atom, [H]	461
N-H	CC(=O)NC[N]C(=O)C(N)F + hydrogen atom, [H]	468

CC(=O)NCNC(=O)C(N)N:

bond	radicals formed	bond dissociation enthalpy (kJ/mol)
C-N	CC(=O)NCNC(=O)[CH]N + amino radical, [NH2]	320
C-H	CC(=O)NCNC(=O)[C](N)N + hydrogen atom, [H]	336
C-C	CC(=O)NCN[C]=O + N[CH]N	351
C-C	methyl radical, [CH3] + NC(N)C(=O)NCN[C]=O	373
C-H	CC(=O)N[CH]NC(=O)C(N)N + hydrogen atom, [H]	379
C-N	CC([NH])=O + [CH2]NC(=O)C(N)N	387
C-N	[CH2]NC(C)=O + [NH]C(=O)C(N)N	405
C-H	[CH2]C(=O)NCNC(=O)C(N)N + hydrogen atom, [H]	411
C-N	acetyl radical, C[C]=O + [NH]CNC(=O)C(N)N	413
N-H	CC(=O)NCNC(=O)C([NH])N + hydrogen atom, [H]	422
C-N	CC(=O)NC[NH] + NC(N)[C]=O	426
N-H	CC(=O)[N]CNC(=O)C(N)N + hydrogen atom, [H]	457
N-H	CC(=O)NC[N]C(=O)C(N)N + hydrogen atom, [H]	475

CC(=O)NCNC(=O)C(N)N(C)C:

bond	radicals formed	bond dissociation enthalpy (kJ/mol)
C-N	CC(=O)NCNC(=O)[CH]N + C[N]C	292
C-N	CC(=O)NCNC(=O)[CH]N(C)C + amino radical, [NH2]	331
C-N	C[N]C(N)C(=O)NCNC(C)=O + methyl radical, [CH3]	338
C-H	CC(=O)NCNC(=O)[C](N)N(C)C + hydrogen atom, [H]	347
C-C	CC(=O)NCN[C]=O + CN(C)[CH]N	353
C-C	methyl radical, [CH3] + CN(C)C(N)C(=O)NCN[C]=O	374
C-H	CC(=O)N[CH]NC(=O)C(N)N(C)C + hydrogen atom, [H]	382
C-N	CC([NH])=O + [CH2]NC(=O)C(N)N(C)C	389
C-H	[CH2]N(C)C(N)C(=O)NCNC(C)=O + hydrogen atom, [H]	392
C-N	[CH2]NC(C)=O + CN(C)C(N)C([NH])=O	406
C-H	[CH2]C(=O)NCNC(=O)C(N)N(C)C + hydrogen atom, [H]	411
C-N	acetyl radical, C[C]=O + CN(C)C(N)C(=O)NC[NH]	416
N-H	CC(=O)NCNC(=O)C([NH])N(C)C + hydrogen atom, [H]	425
C-N	CC(=O)NC[NH] + CN(C)C(N)[C]=O	431
N-H	CC(=O)[N]CNC(=O)C(N)N(C)C + hydrogen atom, [H]	461
N-H	CC(=O)NC[N]C(=O)C(N)N(C)C + hydrogen atom, [H]	473